## Reaction enthalpies from bond strengths (computed, isolated molecules, 298.15 K, bond dissociation enthalpies in kcal/mol, from a machine-learned potential, ±0.5 kcal/mol)

CCCC(C)(C)F + Br (hydrogen bromide) -> CCCBr + CC(C)F; broken C-C in CCCC(C)(C)F 89.5, Br-H in Br (hydrogen bromide) 87.2; formed C-Br in CCCBr 71.4, C-H in CC(C)F 98.0; ΔH 176.7 - 169.4 = 7.3 kcal/mol

CCCC(C)(C)NC(C)=O + Cl (hydrogen chloride) -> CCCl (chloroethane) + CC(=O)NC(C)(C)C; broken C-C in CCCC(C)(C)NC(C)=O 89.8, Cl-H in Cl (hydrogen chloride) 103.0; formed C-Cl in CCCl (chloroethane) 84.7, C-H in CC(=O)NC(C)(C)C 103.2; ΔH 192.8 - 187.9 = 4.9 kcal/mol